## Calculated enthalpies of isomers of C10H17N5O6S2 (isolated molecules, 298.15 K, ±0.014 eV)

| isomer | relative enthalpy (eV) |
| --- | --- |
| NC(=O)[C@]12SC[C@H](S(N)(=O)=O)[C@H]1C[C@@](N)([N+](=O)[O-])C[C@H]2/C=N\O | 0.000 |
| NC(=O)[C@]12SC[C@H](S(N)(=O)=O)[C@H]1C[C@](N)([N+](=O)[O-])C[C@H]2/C=N/O | 0.030 |
| NC(=O)[C@]12SC[C@H](S(N)(=O)=O)[C@H]1C[C@](N)([N+](=O)[O-])C[C@H]2/C=N\O | 0.076 |
| NC(=O)[C@]12SC[C@H](S(N)(=O)=O)[C@@H]1C[C@](N)([N+](=O)[O-])C[C@H]2/C=N\O | 0.409 |